Relaxed molecules, calculated positions (Å). Atoms in no particular order

atom,x (Å),y (Å),z (Å)
H1,3.75,-0.11,0.22
C2,0.13,-0.83,0.82
H3,2.88,-0.85,1.58
C4,-3.56,3.25,-1.66
P5,1.45,-0.55,-0.40
C6,-1.50,0.80,-0.11
H7,2.03,-2.86,0.21
C8,-3.15,2.40,-0.91
C9,2.81,-0.13,0.76
C10,-2.69,1.41,0.00
H11,1.11,-2.78,-1.31
C12,1.89,-2.30,-0.72
H13,0.33,-1.56,1.60
H14,-3.36,1.15,0.82
H15,2.82,-2.34,-1.30
C16,-1.06,-0.20,0.84
H17,-0.83,1.06,-0.92
H18,-1.76,-0.44,1.63
H19,-3.92,3.99,-2.33
H20,2.64,0.87,1.18

Bonds of each atom but hydrogen, with their lengths:
C2: P5 1.82, H13 1.09, C16 1.35
C4: C8 1.21, H19 1.06
P5: C2 1.82, C9 1.84, C12 1.83
C6: C10 1.34, C16 1.45, H17 1.08
C8: C4 1.21, C10 1.42
C9: H1 1.08, H3 1.09, P5 1.84, H20 1.10
C10: C6 1.34, C8 1.42, H14 1.09
C12: P5 1.83, H7 1.09, H11 1.09, H15 1.10
C16: C2 1.35, C6 1.45, H18 1.08

Double bonds: C2=C16, C6=C10
Triple bond: C4#C8

SMILES: C#C/C=C/C=C\P(C)C

Atoms in the order of the SMILES: C4, C8, C10, C6, C16, C2, P5, C9, C12

atom,x (Å),y (Å),z (Å)
H1,-1.04,0.70,-0.54
Si2,1.72,0.39,0.46
C3,2.02,1.32,-1.15
H4,-3.89,-1.56,0.28
B5,-2.01,-1.10,0.32
H6,2.96,1.88,-1.12
H7,2.06,0.64,-2.01
C8,-0.94,0.06,0.34
H9,2.86,-0.51,0.69
O10,-3.33,-0.78,0.28
H11,1.58,1.39,1.54
H12,-0.65,-2.43,0.36
O13,0.37,-0.54,0.38
F14,0.98,2.23,-1.38
O15,-1.61,-2.40,0.33
H16,-1.08,0.70,1.21

Bonds of each atom but hydrogen, with their lengths:
Si2: C3 1.88, H9 1.47, H11 1.48, O13 1.64
C3: Si2 1.88, H6 1.09, H7 1.10, F14 1.40
B5: C8 1.58, O10 1.36, O15 1.36
C8: H1 1.09, B5 1.58, O13 1.44, H16 1.09
O10: H4 0.96, B5 1.36
O13: Si2 1.64, C8 1.44
F14: C3 1.40
O15: B5 1.36, H12 0.96

SMILES: OB(O)CO[SiH2]CF

Atoms in the order of the SMILES: O15, B5, O10, C8, O13, Si2, C3, F14

atom,x (Å),y (Å),z (Å)
H1,-1.22,-5.77,-2.68
H2,-2.76,2.90,3.87
S3,-1.45,1.72,2.19
H4,2.47,1.04,-1.20
H5,1.68,2.66,0.37
B6,-0.58,-4.02,-2.05
O7,-1.57,-3.78,-1.13
H8,-2.23,-4.46,-1.06
C9,-0.06,2.56,1.63
H10,-1.07,4.92,3.78
C11,1.65,0.38,-0.99
C12,1.59,-0.79,-1.67
H13,-0.22,-1.64,-0.79
C14,0.71,0.83,0.01
O15,-0.51,-5.14,-2.82
H16,1.33,-3.12,-2.95
H17,0.86,4.46,2.05
C18,-0.99,4.02,3.19
C19,0.57,-1.81,-1.51
C20,0.84,2.02,0.63
H21,2.36,-1.01,-2.39
C22,0.05,3.78,2.26
H23,-0.13,0.20,0.26
C24,-1.88,2.99,3.25
C25,0.54,-2.95,-2.23

Bonds of each atom but hydrogen, with their lengths:
S3: C9 1.72, C24 1.71
B6: O7 1.37, O15 1.36, C25 1.56
O7: B6 1.37, H8 0.95
C9: S3 1.72, C20 1.45, C22 1.38
C11: H4 1.07, C12 1.35, C14 1.44
C12: C11 1.35, C19 1.45, H21 1.08
C14: C11 1.44, C20 1.35, H23 1.08
O15: H1 0.96, B6 1.36
C18: H10 1.08, C22 1.42, C24 1.36
C19: C12 1.45, H13 1.08, C25 1.35
C20: H5 1.09, C9 1.45, C14 1.35
C22: C9 1.38, H17 1.08, C18 1.42
C24: H2 1.08, S3 1.71, C18 1.36
C25: B6 1.56, H16 1.08, C19 1.35

Double bonds: C11=C12, C14=C20, C19=C25
Aromatic bonds: S3:C9, S3:C24, C9:C22, C18:C22, C18:C24

SMILES: OB(O)/C=C/C=C\C=C\c1cccs1

Atoms in the order of the SMILES: O7, B6, O15, C25, C19, C12, C11, C14, C20, C9, C22, C18, C24, S3